Reaction thermochemistry (computed, isolated molecules, 298.15 K, machine-learned potential, ±0.03 eV)

{"reaction": "COC(=O)CN=C=O + water, O = methanol, CO + O=C=NCC(=O)O", "type": "hydrolysis of the C(=O)-O bond", "heat_of_reaction_ev": 0.233, "delta_g_ev": 0.184}
{"reaction": "CSCC=CCF + chlorine, ClCl = FCC=CCSCCl + hydrogen chloride, Cl", "type": "chlorination of a saturated carbon", "heat_of_reaction_ev": -1.220, "delta_g_ev": -1.174}
{"reaction": "Cc1nccn1C=O + nitric acid, O[N+](=O)[O-] = Cc1nc([N+](=O)[O-])cn1C=O + water, O", "type": "nitration of the aromatic ring with nitric acid", "heat_of_reaction_ev": -1.131, "delta_g_ev": -1.076}
{"reaction": "CCOC1CC1Cl + methane, C = ethane, CC + COC1CC1Cl", "type": "exchange of groups with methane", "heat_of_reaction_ev": 0.257, "delta_g_ev": 0.226}
{"reaction": "CCCC(O)CC(=O)O + methylamine, CN = CCCC(O)CC(=O)NC + water, O", "type": "condensation of the acid with methylamine", "heat_of_reaction_ev": -0.290, "delta_g_ev": -0.255}
{"reaction": "CCC(=C=O)C(N)=O + chlorine, ClCl = NC(=O)C(=C=O)CCCl + hydrogen chloride, Cl", "type": "chlorination of a saturated carbon", "heat_of_reaction_ev": -1.280, "delta_g_ev": -1.254}
{"reaction": "C1CC2CCC2CO1 + chlorine, ClCl = ClC12CCOCC1CC2 + hydrogen chloride, Cl", "type": "chlorination of a saturated carbon", "heat_of_reaction_ev": -1.522, "delta_g_ev": -1.493}
{"reaction": "O=[N+]([O-])C(CO)CO + methane, C = CC(CO)[N+](=O)[O-] + methanol, CO", "type": "exchange of groups with methane", "heat_of_reaction_ev": 0.241, "delta_g_ev": 0.119}